Conformers (calculated, isolated molecules, atoms numbered as in the SMILES, hydrogens last, ±0.4 kJ/mol):

O/N=C\c1ccc(SC2CCCCC2)c(/C=C/OC(F)(F)F)c1

| conformer | shape | ΔE (kJ/mol) |
| --- | --- | --- |
| 1 | H24-O1-N2-C3 180°; N2-C3-C4-C5 -175°; C6-C7-S8-C9 114°; C7-S8-C9-C10 -67°; C7-C15-C16-C17 148°; S8 on C9 equatorial | 0.00 |
| 2 | H24-O1-N2-C3 180°; N2-C3-C4-C5 -174°; C6-C7-S8-C9 119°; C7-S8-C9-C10 -52°; C7-C15-C16-C17 147°; S8 on C9 equatorial | 0.48 |
| 3 | H24-O1-N2-C3 179°; N2-C3-C4-C5 -173°; C6-C7-S8-C9 83°; C7-S8-C9-C10 64°; C7-C15-C16-C17 148°; S8 on C9 equatorial | 0.98 |
| 4 | H24-O1-N2-C3 179°; N2-C3-C4-C5 -176°; C6-C7-S8-C9 -62°; C7-S8-C9-C10 -64°; C7-C15-C16-C17 155°; S8 on C9 axial | 4.21 |
| 5 | H24-O1-N2-C3 179°; N2-C3-C4-C5 3°; C6-C7-S8-C9 86°; C7-S8-C9-C10 66°; C7-C15-C16-C17 -155°; S8 on C9 equatorial | 5.27 |

O/N=C\c1ccc(SC2CCCCC2)c(/C=C\OC(F)(F)F)c1

| conformer | shape | ΔE (kJ/mol) |
| --- | --- | --- |
| 1 | H24-O1-N2-C3 178°; N2-C3-C4-C5 -171°; C6-C7-S8-C9 113°; C7-S8-C9-C10 -63°; C7-C15-C16-C17 154°; S8 on C9 equatorial | 0.00 |
| 2 | H24-O1-N2-C3 -179°; N2-C3-C4-C5 -4°; C6-C7-S8-C9 83°; C7-S8-C9-C10 -175°; C7-C15-C16-C17 149°; S8 on C9 equatorial | 3.38 |
| 3 | H24-O1-N2-C3 179°; N2-C3-C4-C5 1°; C6-C7-S8-C9 89°; C7-S8-C9-C10 63°; C7-C15-C16-C17 146°; S8 on C9 equatorial | 3.74 |
| 4 | H24-O1-N2-C3 179°; N2-C3-C4-C5 -173°; C6-C7-S8-C9 81°; C7-S8-C9-C10 -173°; C7-C15-C16-C17 144°; S8 on C9 equatorial | 5.34 |
| 5 | H24-O1-N2-C3 -180°; N2-C3-C4-C5 -2°; C6-C7-S8-C9 80°; C7-S8-C9-C10 69°; C7-C15-C16-C17 153°; S8 on C9 axial | 5.53 |

COC(=O)c1ccc(N(C)C)n1/C=C\c1cc[nH]c1

| conformer | shape | ΔE (kJ/mol) |
| --- | --- | --- |
| 1 | C1-O2-C3-O4 1°; O2-C3-C5-C6 11°; C7-C8-N9-C10 -12°; C8-N12-C13-C14 -65°; C13-C14-C15-C16 165° | 0.00 |
| 2 | C1-O2-C3-O4 -1°; O2-C3-C5-C6 -10°; C7-C8-N9-C10 14°; C8-N12-C13-C14 62°; C13-C14-C15-C16 15° | 0.30 |
| 3 | C1-O2-C3-O4 -3°; O2-C3-C5-C6 167°; C7-C8-N9-C10 103°; C8-N12-C13-C14 107°; C13-C14-C15-C16 175° | 6.01 |
| 4 | C1-O2-C3-O4 -2°; O2-C3-C5-C6 170°; C7-C8-N9-C10 15°; C8-N12-C13-C14 65°; C13-C14-C15-C16 13° | 6.10 |